Geometry, computed (isolated molecules, Å, at the energy minimum)

31
C9H9BrN8O3S
H 3.007 -0.734 -0.304
H -1.828 0.111 3.370
O 0.588 1.651 1.989
H -1.198 -1.525 -0.974
C 0.848 1.471 0.817
H -0.440 -1.928 2.613
C -0.673 -1.864 -0.084
C 0.537 0.172 -2.310
C 1.129 -0.026 -1.075
Br 1.913 -2.169 1.919
C -1.662 0.009 1.170
C 2.408 -0.558 -1.185
C -0.359 -0.697 0.850
N 1.502 2.390 0.030
N 1.080 -0.169 -3.466
N 2.285 -0.710 -3.476
S -3.680 1.092 2.111
N -2.417 0.432 0.112
O -1.675 0.255 -2.937
N -3.509 1.023 0.441
O -0.752 2.027 -2.061
N -0.753 0.864 -2.446
N 0.535 0.277 0.170
H 1.140 2.502 -0.905
H -1.329 -2.552 0.447
H 1.623 3.262 0.519
H 0.229 -2.404 -0.363
C 0.242 -1.214 2.160
H 0.467 -0.401 2.836
N 2.961 -0.884 -2.355
C -2.221 0.298 2.386
SMILES: C[C@](CBr)(c1csnn1)N(C(N)=O)c1cnnnc1[N+](=O)[O-]

31
C9H19BrNP
H 0.366 -0.591 3.651
H -2.304 3.711 -0.309
H 0.509 3.877 -2.050
H 1.048 0.622 0.847
H -0.273 -3.653 -0.706
H 1.439 2.873 -0.939
H 0.251 -3.533 0.987
C -0.483 -0.716 1.683
H 0.120 -2.240 3.087
C 0.897 -1.881 -0.262
P -0.814 2.001 -1.233
H -1.156 -1.116 -0.372
H -2.311 3.702 -2.080
H 1.455 -1.282 2.456
H -3.193 2.452 -1.192
C 0.529 -3.338 -0.044
H 1.446 -0.519 -1.843
Br 2.019 -4.544 -0.407
N -0.917 1.393 0.360
H 0.244 4.022 -0.299
H 0.334 -1.786 -2.345
C -0.254 -1.030 0.223
C 0.415 -1.238 2.775
H -1.526 -0.616 1.953
C -0.003 0.355 0.743
C -2.297 3.069 -1.193
H 2.041 -2.170 -2.082
H 1.783 -1.665 0.339
C 0.461 3.324 -1.111
H -1.029 2.092 1.085
C 1.205 -1.574 -1.721
SMILES: C[C@H]1[C@H](NP(C)C)[C@H]1[C@H](C)CBr